# Bonds broken and formed, calculated (gas phase, 298.15 K, bond dissociation enthalpies in kJ/mol, ±2 kJ/mol)

C#CC1CCC(CC)C1 + hydrogen chloride (Cl) → chloroacetylene (C#CCl) + ethylcyclopentane (CCC1CCCC1); broken C-C in C#CC1CCC(CC)C1 507, Cl-H in hydrogen chloride (Cl) 431; formed C-Cl in chloroacetylene (C#CCl) 459, C-H in ethylcyclopentane (CCC1CCCC1) 402; ΔH 938 - 861 = 77 kJ/mol